## Isomers (calculated, gas phase, 298.15 K)

### C14H21ClN4O (±0.013 eV)

isomer	relative enthalpy (eV)
C#C[C@@H]1CCC[C@@H](N(CO)[C@H](NC)c2cc[nH]n2)[C@@H]1Cl	0.128
C#C[C@@H]1CCC[C@@H](N(CO)[C@@H](NC)c2cc[nH]n2)[C@H]1Cl	0.050
C#C[C@@H]1CCC[C@@H](N(CO)[C@@H](NC)c2cc[nH]n2)[C@@H]1Cl	0.050
C#C[C@@H]1CCC[C@@H](N(CO)[C@H](NC)c2cc[nH]n2)[C@H]1Cl	0.000

### C12H17ClF3NO2S (±0.013 eV)

isomer	relative enthalpy (eV)
N[C@@H](OC(=O)[C@@H]1CC[C@H](Cl)[C@@H]2CCCS[C@@H]21)C(F)(F)F	0.310
N[C@@H](OC(=O)[C@@H]1CC[C@@H](Cl)[C@H]2CCCS[C@@H]21)C(F)(F)F	0.308
N[C@@H](OC(=O)[C@@H]1CC[C@@H](Cl)[C@@H]2CCCS[C@@H]21)C(F)(F)F	0.046
N[C@@H](OC(=O)[C@@H]1CC[C@@H](Cl)[C@@H]2CCCS[C@H]21)C(F)(F)F	0.000

### C9H15NOS (±0.01 eV)

isomer	relative enthalpy (eV)
C=C[C@@H]1CSCC[C@@H]1NC(C)=O	0.063
C=C[C@@H]1CSCC[C@H]1NC(C)=O	0.000

### C15H14O2S (±0.03 eV)

isomer	relative enthalpy (eV)
C=CO[C@@H](/C=C\Oc1ccccc1)c1cccs1	2.550
C=C(CO/C=C\c1cccs1)Oc1ccccc1	2.408
COc1ccc(CC(=O)/C=C/c2cccs2)cc1	1.420
O=C1[C@@H](Oc2ccccc2)CC[C@H]1c1cccs1	1.042
O=C(Cc1ccccc1)[C@@H]1COCc2ccsc21	0.914
O=C(CCc1ccccc1)C(=O)Cc1cccs1	0.788
CSCOC(=O)c1cccc(-c2ccccc2)c1	0.044
O=C(OCCc1ccccc1)c1cccc(S)c1	0.000